## Reaction enthalpies from bond strengths, calculated (gas phase, 298.15 K, bond dissociation enthalpies in kcal/mol, machine-learned potential, ±0.6 kcal/mol)

O=C(O)C1CCCC(c2ccccc2)N1 + CCl (chloromethane) -> CC1CCCC(c2ccccc2)N1 + O=C(O)Cl: ΔH 0.4 kcal/mol
  broken: C-C in O=C(O)C1CCCC(c2ccccc2)N1 84.9, C-Cl in CCl (chloromethane) 83.6
  formed: C-C in CC1CCCC(c2ccccc2)N1 84.0, C-Cl in O=C(O)Cl 84.1

CC(=O)CC(=O)C[N+](=O)[O-] + S (hydrogen sulfide) -> O=C(S)C[N+](=O)[O-] + CC(C)=O (acetone): ΔH 0.9 kcal/mol
  broken: C-C in CC(=O)CC(=O)C[N+](=O)[O-] 79.9, S-H in S (hydrogen sulfide) 90.9
  formed: C-S in O=C(S)C[N+](=O)[O-] 73.5, C-H in CC(C)=O (acetone) 96.4

CC(CCCN)Cc1ccccc1 + N (ammonia) -> NCCCN + CCCc1ccccc1: ΔH 10.1 kcal/mol
  broken: C-C in CC(CCCN)Cc1ccccc1 87.9, N-H in N (ammonia) 107.2
  formed: C-N in NCCCN 85.9, C-H in CCCc1ccccc1 99.1

Cc1nc(CN)c[nH]1 + OO (hydrogen peroxide) -> Cc1nc(O)c[nH]1 + NCO: ΔH -57.3 kcal/mol
  broken: C-C in Cc1nc(CN)c[nH]1 102.0, O-O in OO (hydrogen peroxide) 50.1
  formed: C-O in Cc1nc(O)c[nH]1 117.0, C-O in NCO 92.4